Calculated conformers of CO[C@@H]1C[C@H](C(N)=O)[C@@H](C(N)=O)CN1 (gas phase, atoms numbered as in the SMILES, hydrogens last, ±0.1 kcal/mol):

conformer: shape | ΔE (kcal/mol)
1: C1-O2-C3-C4 -169°; C4-C5-C6-N7 88°; C5-C6-N7-H22 2°; C5-C9-C10-N11 -96°; C9-C10-N11-H25 20°; O2 on C3 equatorial; C6 on C5 equatorial; C10 on C9 equatorial; hydrogen bond N11-H···O8 2.23 Å | 0.00
2: C1-O2-C3-C4 -67°; C4-C5-C6-N7 -167°; C5-C6-N7-H22 2°; C5-C9-C10-N11 90°; C9-C10-N11-H25 -172°; hydrogen bond N7-H···O12 1.93 Å; hydrogen bond N11-H···N14 2.12 Å | 0.88
3: C1-O2-C3-C4 57°; C4-C5-C6-N7 91°; C5-C6-N7-H22 6°; C5-C9-C10-N11 -94°; C9-C10-N11-H25 171°; O2 on C3 equatorial; C6 on C5 equatorial; C10 on C9 equatorial; hydrogen bond N11-H···O8 2.21 Å | 1.63
4: C1-O2-C3-C4 -79°; C4-C5-C6-N7 90°; C5-C6-N7-H22 -180°; C5-C9-C10-N11 -95°; C9-C10-N11-H25 18°; O2 on C3 equatorial; C6 on C5 equatorial; C10 on C9 equatorial; hydrogen bond N11-H···O8 2.22 Å | 2.38
5: C1-O2-C3-C4 -168°; C4-C5-C6-N7 -44°; C5-C6-N7-H22 -179°; C5-C9-C10-N11 12°; C9-C10-N11-H25 -177°; O2 on C3 equatorial; C6 on C5 equatorial; C10 on C9 equatorial; hydrogen bond N11-H···O8 1.97 Å | 2.60